## Electron affinities of radicals, calculated (gas phase, 298.15 K, from a machine-learned potential, ±2 kJ/mol)

radical	anion	electron affinity (kJ/mol)
C[CH]C(=O)c1cccc(Br)c1	C[CH-]C(=O)c1cccc(Br)c1	203.5
[CH2]C(=O)OC1CC(=O)N(C(F)(F)F)C1	[CH2-]C(=O)OC1CC(=O)N(C(F)(F)F)C1	226.0
CC(=O)OC1[CH]C(=O)N(C(F)(F)F)C1	CC(=O)OC1[CH-]C(=O)N(C(F)(F)F)C1	264.3
[C]#CCOc1cccc(C#N)c1	[C-]#CCOc1cccc(C#N)c1	354.7
[O]C(=O)c1cncc(C(F)(F)F)c1	O=C([O-])c1cncc(C(F)(F)F)c1	403.9
[CH2]C(=O)Oc1ccc(OP(=O)(OC)OC)cc1	[CH2-]C(=O)Oc1ccc(OP(=O)(OC)OC)cc1	225.6
Cc1cccc(C(=O)[N]CC2CC2)c1	Cc1cccc(C(=O)[N-]CC2CC2)c1	284.1
C=Cc1cccnc1O[O]	C=Cc1cccnc1O[O-]	200.2